Calculated isomers of C14H22BNO7S (isolated molecules, 298.15 K, from a machine-learned potential, ±0.015 eV)

isomer	relative enthalpy (eV)
O=C[C@H]1C[C@H](CO[C@@]23CO[C@H]4O[C@H](B(O)O)C[C@]42CCO3)SCN1	0.000
O=C[C@H]1C[C@H](CO[C@@]23CO[C@@H]4O[C@@H](B(O)O)C[C@]42CCO3)SCN1	0.756